Tautomeric equilibria (computed, gas phase, 298.15 K, ±0.014 to 0.04 eV):

tautomer A: tautomer B, ΔH (A to B) (eV), ΔG (A to B) (eV), B at equilibrium (%)
ONc1cccs1: ON=C1CC=CS1, -0.085, -0.079, 96
ONc1cccs1: O=NC1CC=CS1, 0.794, 0.790, <1
ONc1ccnc2n[nH]nc12: O=Nc1ccnc2c1NNN2, 1.718, 1.708, <1
ONc1ccnc2n[nH]nc12: ONc1cc[nH]c2nnnc1-2, 0.293, 0.272, <1
ONc1ccnc2n[nH]nc12: ONc1ccnc2nn[nH]c12, 0.084, 0.073, 6
ONc1ccns1: O=NC1CC=NS1, 0.937, 0.919, <1
ONc1ccns1: ON=c1cc[nH]s1, 0.245, 0.246, <1
ONc1ccns1: ON=C1CC=NS1, 0.100, 0.093, 3
ONc1cn[nH]c1S: ONc1c[nH][nH]c1=S, 0.361, 0.395, <1
ONc1cn[nH]c1S: ONc1c[nH]nc1S, 0.005, 0.000, 50
ONc1cn[nH]c1S: ONC1C=NNC1=S, 0.352, 0.381, <1
ONc1cn[nH]c1S: ONC1C=NN=C1S, 0.888, 0.901, <1
ONc1cn[nH]n1: ONc1c[nH]nn1, 0.146, 0.152, <1
ONc1cn[nH]n1: O=NC1=CNNN1, 2.136, 2.153, <1
ONc1cn[nH]n1: ON=c1cn[nH][nH]1, 0.666, 0.692, <1
ONc1cn[nH]n1: ONc1cnn[nH]1, 0.230, 0.232, <1
ONc1cnccn1: ON=c1cncc[nH]1, 0.130, 0.130, <1
ONc1cncnn1: O=NC1=CNC=NN1, 0.761, 0.775, <1
ONc1cncnn1: ON=c1cncn[nH]1, -0.168, -0.165, >99
ONc1cncnn1: O=NC1=CN=CNN1, 1.243, 1.237, <1
ONc1cnnc2c1CCC1(C(F)F)CCCSC21: ON=c1cn[nH]c2c1CCC1(C(F)F)CCCSC21, -0.234, -0.236, >99
ONc1cnnc2c1CCC1(C(F)F)CCCSC21: O=NC1=CNNC2=C1CCC1(C(F)F)CCCSC21, 1.419, 1.407, <1
ONc1cnon1: O=NC1=CNON1, 2.204, 2.203, <1
ONc1cnon1: ON=c1cno[nH]1, 0.506, 0.518, <1
ONc1cnsn1: ON=c1cns[nH]1, 0.509, 0.507, <1
ONc1cnsn1: O=NC1=CNSN1, 1.966, 1.959, <1
ONc1n[nH]nc1Br: ON=c1[nH][nH]nc1Br, 0.653, 0.671, <1
ONc1n[nH]nc1Br: ONc1nn[nH]c1Br, 0.202, 0.193, <1
ONc1n[nH]nc1Br: O=NC1=C(Br)NNN1, 2.127, 2.135, <1
ONc1n[nH]nc1Br: ONc1[nH]nnc1Br, 0.180, 0.173, <1